Geometry, computed (gas phase, Å, at the energy minimum)

35
C11H16FN3O3S
C -0.427 0.406 0.926
H 1.068 -1.508 -4.237
C -0.940 1.685 1.627
H -3.308 0.638 0.811
O -0.036 -0.450 -1.290
F -1.230 -1.591 2.010
O 4.275 -0.565 -0.735
C -0.138 0.740 -0.544
H -3.457 -0.494 2.160
H 1.479 0.249 -2.499
C 0.514 -0.259 -2.589
C -1.254 1.660 -1.022
C -1.595 -0.625 1.077
C 2.686 -0.844 0.616
H -2.769 2.042 2.775
N 4.677 -0.090 0.517
H -0.135 2.146 2.191
H -0.281 -2.128 -3.278
C 1.374 -1.182 1.238
N 3.007 -1.034 -0.627
H 1.545 -1.776 2.133
H -2.165 1.087 -1.202
C 0.678 -1.615 -3.226
S -1.464 2.853 0.319
N 3.730 -0.260 1.317
H -0.992 2.200 -1.928
C -2.769 0.162 1.632
H -0.152 0.373 -3.184
H 1.373 -2.218 -2.647
H 0.786 -1.755 0.529
H 0.812 1.289 -0.570
H -1.711 0.772 3.411
C -2.106 1.225 2.499
O 0.728 0.017 1.642
H -1.804 -1.149 0.148

Structure: CCO[C@H]1CS[C@H]2CC[C@H](F)[C@@]12OCc1nnon1

35
C11H16FN3O3S
S -1.491 1.385 -0.923
C 0.312 -1.480 1.175
C 2.058 -1.792 -3.227
H 2.279 0.298 -2.752
N -2.695 2.154 2.439
H -1.011 0.273 3.029
O -3.147 3.366 2.039
C -1.347 -0.030 0.207
C -0.445 1.160 2.737
C 0.104 -0.048 0.698
O 0.457 0.920 1.683
C 0.314 1.642 -1.037
C 0.970 0.376 -0.492
H 1.191 -1.653 -3.870
H -1.379 -1.396 -1.466
H 0.588 1.801 -2.077
H 2.951 -1.833 -3.849
C -1.403 2.253 2.394
O 0.984 -0.655 -1.451
H -2.041 0.129 1.031
N -2.045 4.176 1.762
C 2.165 -0.661 -2.235
H 0.063 -2.868 -0.425
C -0.571 -2.370 0.304
H 3.031 -0.796 -1.578
H 0.026 -1.540 2.228
H 0.160 1.473 3.586
H -2.609 -1.740 -0.254
H 0.593 2.511 -0.445
N -1.007 3.510 1.978
F 1.649 -1.844 1.123
H 1.982 0.579 -0.131
C -1.577 -1.428 -0.399
H 1.956 -2.742 -2.705
H -1.064 -3.131 0.905

Structure: CCO[C@H]1CS[C@H]2CC[C@@H](F)[C@@]12OCc1nnon1